# Acidities (computed, gas phase, 298.15 K, machine-learned potential, ±0.5 kcal/mol)

## O=CC1CC(Cl)CCC1=O

| ion formed | atom | deprotonation enthalpy (kcal/mol) |
| --- | --- | --- |
| O=C[C-]1CC(Cl)CCC1=O | C | 331.4 |
| O=CC1CC(Cl)C[CH-]C1=O | C | 349.8 |

## O=S(=O)(c1nscc1C#CN(O)c1ncsn1)C1CNCO1

| ion formed | atom | deprotonation enthalpy (kcal/mol) |
| --- | --- | --- |
| O=S(=O)(c1nscc1C#CN([O-])c1ncsn1)C1CNCO1 | O | 337.3 |
| O=S(=O)(c1nscc1C#CN(O)c1ncsn1)[C-]1CNCO1 | C | 372.0 |

## CSCC(C)N

| ion formed | atom | deprotonation enthalpy (kcal/mol) |
| --- | --- | --- |
| CSCC(C)[NH-] | N | 388.8 |

## CC(=O)c1csc(C(N)=O)n1

| ion formed | atom | deprotonation enthalpy (kcal/mol) |
| --- | --- | --- |
| CC(=O)c1csc(C([NH-])=O)n1 | N | 347.7 |
| [CH2-]C(=O)c1csc(C(N)=O)n1 | C | 355.5 |

## COC(=O)CN(C)C(=O)CSC

| ion formed | atom | deprotonation enthalpy (kcal/mol) |
| --- | --- | --- |
| COC(=O)[CH-]N(C)C(=O)CSC | C | 355.2 |
| COC(=O)CN(C)C(=O)[CH-]SC | C | 361.4 |

## COC(O)C(=O)OCC(C)(C)C

| ion formed | atom | deprotonation enthalpy (kcal/mol) |
| --- | --- | --- |
| COC([O-])C(=O)OCC(C)(C)C | O | 356.2 |
| CO[C-](O)C(=O)OCC(C)(C)C | C | 374.0 |